Proton affinities (calculated, gas phase, 298.15 K, ±0.5 kcal/mol)

**c1cc2ncnc(N(CCc3nnns3)Cc3nnno3)c2nn1**

ion formed	atom	proton affinity (kcal/mol)
c1cc2[nH+]cnc(N(CCc3nnns3)Cc3nnno3)c2nn1	N	223.8
c1cc2ncnc(N(CCc3[nH+]nns3)Cc3nnno3)c2nn1	N	222.8
c1cc2ncnc(N(CCc3nnns3)Cc3nnno3)c2[nH+]n1	N	221.5
c1cc2nc[nH+]c(N(CCc3nnns3)Cc3nnno3)c2nn1	N	220.8
c1nc(N(CCc2nnns2)Cc2nnno2)c2n[nH+]ccc2n1	N	219.9
c1cc2ncnc(N(CCc3nnns3)Cc3[nH+]nno3)c2nn1	N	214.2
c1cc2ncnc(N(CCc3n[nH+]ns3)Cc3nnno3)c2nn1	N	208.9
c1cc2ncnc(N(CCc3nn[nH+]s3)Cc3nnno3)c2nn1	N	207.5
c1cc2ncnc([NH+](CCc3nnns3)Cc3nnno3)c2nn1	N	206.1
c1cc2ncnc(N(CCc3nnns3)Cc3n[nH+]no3)c2nn1	N	198.0
c1cc2ncnc(N(CCc3nnns3)Cc3nn[nH+]o3)c2nn1	N	185.3

**c1cc2ncncc2nn1**

ion formed	atom	proton affinity (kcal/mol)
c1ncc2n[nH+]ccc2n1	N	213.0
c1cc2ncncc2[nH+]n1	N	209.3
c1cc2nc[nH+]cc2nn1	N	207.7
c1cc2[nH+]cncc2nn1	N	205.4

**c1cc2ncoc2cn1**

ion formed	atom	proton affinity (kcal/mol)
c1cc2ncoc2c[nH+]1	N	220.4
c1cc2[nH+]coc2cn1	N	205.1

**c1cc2nnc3c(c2cn1)CCC3**

ion formed	atom	proton affinity (kcal/mol)
c1cc2[nH+]nc3c(c2cn1)CCC3	N	225.4
c1cc2n[nH+]c3c(c2cn1)CCC3	N	223.9
c1cc2nnc3c(c2c[nH+]1)CCC3	N	220.2

**c1cc2nnsc2c(CCC2CCCCSC2)n1**

ion formed	atom	proton affinity (kcal/mol)
c1cc2nnsc2c(CCC2CCCCSC2)[nH+]1	N	226.3
c1cc2[nH+]nsc2c(CCC2CCCCSC2)n1	N	208.6
c1cc2nnsc2c(CCC2CCCC[SH+]C2)n1	S	207.6
c1cc2n[nH+]sc2c(CCC2CCCCSC2)n1	N	204.8

**c1cc2nonc2nn1**

ion formed	atom	proton affinity (kcal/mol)
c1cc2nonc2n[nH+]1	N	201.0
c1cc2nonc2[nH+]n1	N	198.5
c1cc2no[nH+]c2nn1	N	182.0
c1cc2[nH+]onc2nn1	N	181.1

**c1cc2nsnc2nn1**

ion formed	atom	proton affinity (kcal/mol)
c1cc2nsnc2n[nH+]1	N	213.4
c1cc2nsnc2[nH+]n1	N	212.3
c1cc2ns[nH+]c2nn1	N	193.3
c1cc2[nH+]snc2nn1	N	190.9

**c1cc2occc2nn1**

ion formed	atom	proton affinity (kcal/mol)
c1cc2occc2n[nH+]1	N	224.1
c1cc2occc2[nH+]n1	N	221.4